Computed reaction enthalpies from bond strengths (isolated molecules, 298.15 K, bond dissociation enthalpies in kJ/mol, from a machine-learned potential, ±2 kJ/mol)

CN(C)COC(=O)C(N)C(=O)O + methane, C -> CC(=O)C(N)C(=O)OCN(C)C + water, O; broken C-O in CN(C)COC(=O)C(N)C(=O)O 462, C-H in methane, C 438; formed C-C in CC(=O)C(N)C(=O)OCN(C)C 355, O-H in water, O 496; ΔH 900 - 851 = 49 kJ/mol

O=C(O)c1cnoc1 + hydrogen chloride, Cl -> O=C(O)Cl + c1cnoc1; broken C-C in O=C(O)c1cnoc1 477, Cl-H in hydrogen chloride, Cl 431; formed C-Cl in O=C(O)Cl 352, C-H in c1cnoc1 509; ΔH 908 - 861 = 47 kJ/mol